Bond dissociation enthalpies (computed, isolated molecules, 298.15 K, from a machine-learned potential, ±0.5 kcal/mol)

C=Cc1ccc(-c2ccccc2)cc1:

bond	radicals formed	bond dissociation enthalpy (kcal/mol)
C-C	C=Cc1cc[c]cc1 + [c]1ccccc1	118.4
C-C	[CH]=C + [c]1ccc(-c2ccccc2)cc1	116.3
C-H	C=Cc1ccc(-c2cc[c]cc2)cc1 + [H]	113.0
C-H	C=Cc1[c]cc(-c2ccccc2)cc1 + [H]	112.8
C-H	C=Cc1ccc(-c2c[c]ccc2)cc1 + [H]	112.6
C-H	C=Cc1ccc(-c2[c]cccc2)cc1 + [H]	112.4
C-H	C=Cc1c[c]c(-c2ccccc2)cc1 + [H]	112.4
C-H	[CH]=Cc1ccc(-c2ccccc2)cc1 + [H]	110.9
C-H	C=[C]c1ccc(-c2ccccc2)cc1 + [H]	102.5

C=Cc1ccc(C(=O)N=[N+]=[N-])cc1:

bond	radicals formed	bond dissociation enthalpy (kcal/mol)
C-C	[CH]=C + [N-]=[N+]=NC(=O)c1cc[c]cc1	116.3
C-H	C=Cc1c[c]c(C(=O)N=[N+]=[N-])cc1 + [H]	113.5
C-H	C=Cc1[c]cc(C(=O)N=[N+]=[N-])cc1 + [H]	112.5
C-H	[CH]=Cc1ccc(C(=O)N=[N+]=[N-])cc1 + [H]	111.0
C-C	C=Cc1cc[c]cc1 + [N-]=[N+]=N[C]=O	105.2
C-H	C=[C]c1ccc(C(=O)N=[N+]=[N-])cc1 + [H]	101.8
C-N	C=Cc1ccc([C]=O)cc1 + [N]=[N+]=[N-]	79.1

C=Cc1ccc(C(=O)O)cc1:

bond	radicals formed	bond dissociation enthalpy (kcal/mol)
C-C	[CH]=C + O=C(O)c1cc[c]cc1	116.2
C-H	C=Cc1c[c]c(C(=O)O)cc1 + [H]	113.8
C-H	C=Cc1[c]cc(C(=O)O)cc1 + [H]	112.5
C-H	[CH]=Cc1ccc(C(=O)O)cc1 + [H]	111.0
C-O	C=Cc1ccc([C]=O)cc1 + [OH]	109.5
O-H	C=Cc1ccc(C([O])=O)cc1 + [H]	109.5
C-C	C=Cc1cc[c]cc1 + O=[C]O	107.4
C-H	C=[C]c1ccc(C(=O)O)cc1 + [H]	102.1

C=Cc1ccc(C(C)=O)cc1:

bond	radicals formed	bond dissociation enthalpy (kcal/mol)
C-C	[CH]=C + CC(=O)c1cc[c]cc1	116.2
C-H	C=Cc1[c]cc(C(C)=O)cc1 + [H]	112.1
C-H	C=Cc1c[c]c(C(C)=O)cc1 + [H]	111.8
C-H	[CH]=Cc1ccc(C(C)=O)cc1 + [H]	111.0
C-H	C=[C]c1ccc(C(C)=O)cc1 + [H]	101.9
C-C	C=Cc1cc[c]cc1 + C[C]=O	98.4
C-H	[CH2]C(=O)c1ccc(C=C)cc1 + [H]	96.7
C-C	C=Cc1ccc([C]=O)cc1 + [CH3]	84.9

C=Cc1ccc(C(C)C)cc1:

bond	radicals formed	bond dissociation enthalpy (kcal/mol)
C-C	[CH]=C + CC(C)c1cc[c]cc1	116.2
C-H	C=Cc1[c]cc(C(C)C)cc1 + [H]	112.7
C-H	C=Cc1c[c]c(C(C)C)cc1 + [H]	112.5
C-H	[CH]=Cc1ccc(C(C)C)cc1 + [H]	110.9
C-H	C=[C]c1ccc(C(C)C)cc1 + [H]	103.3
C-H	[CH2]C(C)c1ccc(C=C)cc1 + [H]	101.6
C-C	C=Cc1cc[c]cc1 + C[CH]C	101.1
C-H	C=Cc1ccc([C](C)C)cc1 + [H]	85.5
C-C	C=Cc1ccc([CH]C)cc1 + [CH3]	75.1

C=Cc1ccc(C=O)cc1:

bond	radicals formed	bond dissociation enthalpy (kcal/mol)
C-C	[CH]=C + O=Cc1cc[c]cc1	116.2
C-H	C=Cc1c[c]c(C=O)cc1 + [H]	113.3
C-H	C=Cc1[c]cc(C=O)cc1 + [H]	112.5
C-H	[CH]=Cc1ccc(C=O)cc1 + [H]	110.9
C-H	C=[C]c1ccc(C=O)cc1 + [H]	101.6
C-C	C=Cc1cc[c]cc1 + [CH]=O	99.6
C-H	C=Cc1ccc([C]=O)cc1 + [H]	90.9

C=Cc1ccc(CC)cc1:

bond	radicals formed	bond dissociation enthalpy (kcal/mol)
C-C	[CH]=C + CCc1cc[c]cc1	116.1
C-H	C=Cc1c[c]c(CC)cc1 + [H]	112.6
C-H	C=Cc1[c]cc(CC)cc1 + [H]	112.0
C-H	[CH]=Cc1ccc(CC)cc1 + [H]	110.9
C-H	C=[C]c1ccc(CC)cc1 + [H]	103.3
C-C	C=Cc1cc[c]cc1 + [CH2]C	102.6
C-H	[CH2]Cc1ccc(C=C)cc1 + [H]	101.7
C-H	C=Cc1ccc([CH]C)cc1 + [H]	86.0
C-C	[CH2]c1ccc(C=C)cc1 + [CH3]	76.0

C=Cc1ccc(CN)cc1:

bond	radicals formed	bond dissociation enthalpy (kcal/mol)
C-C	[CH]=C + NCc1cc[c]cc1	116.0
C-H	C=Cc1c[c]c(CN)cc1 + [H]	112.3
C-H	C=Cc1[c]cc(CN)cc1 + [H]	112.0
C-H	[CH]=Cc1ccc(CN)cc1 + [H]	110.9
C-H	C=[C]c1ccc(CN)cc1 + [H]	103.1
N-H	C=Cc1ccc(C[NH])cc1 + [H]	100.5
C-C	C=Cc1cc[c]cc1 + [CH2]N	95.4
C-H	C=Cc1ccc([CH]N)cc1 + [H]	78.5
C-N	[CH2]c1ccc(C=C)cc1 + [NH2]	71.5